## Isomers, calculated (gas phase, 298.15 K, ±0.3 kcal/mol)

### C20H27NO3

isomer	ΔH relative to the lowest isomer listed (kcal/mol)
O=C(Oc1ccccc1)[C@H]1CC[C@H]2CNCCC[C@]23CCOC[C@H]13	0.0
O=C(Oc1ccccc1)[C@H]1CC[C@H]2CNCCC[C@@]23CCOC[C@@H]13	1.7
O=C(Oc1ccccc1)[C@H]1CC[C@H]2CNCCC[C@@]23CCOC[C@H]13	9.2
O=C(Oc1ccccc1)[C@H]1CC[C@H]2CNCCC[C@]23CCOC[C@@H]13	9.4

### C5H5BrN2OS

isomer	ΔH relative to the lowest isomer listed (kcal/mol)
CC(=O)Nc1nc(Br)cs1	0.0
CC(=O)Nc1csc(Br)n1	1.4
CC(=O)Sc1c[nH]c(Br)n1	12.0

### C13H23NO

isomer	ΔH relative to the lowest isomer listed (kcal/mol)
C(=N\C1CCCCC1)/[C@H]1CCCCCO1	0.0
C(=N/C1CCCCC1)/[C@H]1CCCCCO1	3.7

### C8H14F2N2O

isomer	ΔH relative to the lowest isomer listed (kcal/mol)
C[C@H]1CCNC[C@@H]1/C(=N\O)C(F)F	0.0
C[C@H]1CCNC[C@@H]1/C(=N/O)C(F)F	1.7
C[C@H]1CCNC[C@H]1/C(=N\O)C(F)F	2.8
C[C@H]1CCNC[C@H]1/C(=N/O)C(F)F	3.5

### C17H27NO4S

isomer	ΔH relative to the lowest isomer listed (kcal/mol)
C#C[C@H]1C[C@H]2CCO[C@H]2[C@H](C[C@@]2(O)CCC[C@H]2C)[C@@H]1S(N)(=O)=O	0.0
C#C[C@H]1C[C@H]2CCO[C@@H]2[C@H](C[C@@]2(O)CCC[C@@H]2C)[C@H]1S(N)(=O)=O	1.3
C#C[C@H]1C[C@H]2CCO[C@@H]2[C@H](C[C@@]2(O)CCC[C@H]2C)[C@@H]1S(N)(=O)=O	2.0
C#C[C@H]1C[C@H]2CCO[C@H]2[C@H](C[C@@]2(O)CCC[C@H]2C)[C@H]1S(N)(=O)=O	3.2

### C20H30N2

isomer	ΔH relative to the lowest isomer listed (kcal/mol)
c1cc2c(cn1)N[C@H](CCCC1CCCC1)[C@H]1CCC[C@@H]1C2	0.0
c1cc2c(cn1)N[C@H](CCCC1CCCC1)[C@@H]1CCC[C@H]1C2	1.1
c1cc2c(cn1)N[C@H](CCCC1CCCC1)[C@H]1CCC[C@H]1C2	1.2
c1cc2c(cn1)N[C@H](CCCC1CCCC1)[C@@H]1CCC[C@@H]1C2	1.7